Calculated conformers (isolated molecules, atoms numbered as in the SMILES, hydrogens last, machine-learned potential, ±0.004 eV)

**O=C(O[C@@]12CCC[C@@H]1[C@@H]1COCN[C@@H]1N2)[C@H]1Cc2cnccc2O1**

conformer	shape	relative energy (eV)
1	O1-C2-O3-C4 -7°; C2-O3-C4-C5 76°; O1-C2-C16-C17 77°; C8 on C9 equatorial; N15 on C14 axial; hydrogen bond N15-H···O1 2.29 Å	0.000
2	O1-C2-O3-C4 -4°; C2-O3-C4-C5 70°; O1-C2-C16-C17 -20°	0.034
3	O1-C2-O3-C4 0°; C2-O3-C4-C5 68°; O1-C2-C16-C17 32°	0.053
4	O1-C2-O3-C4 2°; C2-O3-C4-C5 -65°; O1-C2-C16-C17 -99°	0.058

**O=C(O[C@@]12CCC[C@@H]1[C@H]1COCN[C@@H]1N2)[C@H]1Cc2cnccc2O1**

conformer	shape	relative energy (eV)
1	O1-C2-O3-C4 -11°; C2-O3-C4-C5 77°; O1-C2-C16-C17 70°; C8 on C9 equatorial; N15 on C14 equatorial; hydrogen bond N15-H···O1 2.28 Å	0.000
2	O1-C2-O3-C4 3°; C2-O3-C4-C5 66°; O1-C2-C16-C17 -94°; C8 on C9 equatorial; N15 on C14 equatorial	0.047
3	O1-C2-O3-C4 5°; C2-O3-C4-C5 70°; O1-C2-C16-C17 -99°; C8 on C9 equatorial; N15 on C14 equatorial; hydrogen bond N15-H···O1 2.25 Å	0.073
4	O1-C2-O3-C4 -1°; C2-O3-C4-C5 -66°; O1-C2-C16-C17 -107°; C8 on C9 equatorial; N15 on C14 equatorial	0.090
5	O1-C2-O3-C4 -6°; C2-O3-C4-C5 -170°; O1-C2-C16-C17 81°; C8 on C9 equatorial; N15 on C14 equatorial	0.133

**O=C(O[C@@]12CCC[C@H]1[C@@H]1COCN[C@@H]1N2)[C@H]1Cc2cnccc2O1**

conformer	shape	relative energy (eV)
1	O1-C2-O3-C4 -4°; C2-O3-C4-C5 82°; O1-C2-C16-C17 90°	0.000
2	O1-C2-O3-C4 -3°; C2-O3-C4-C5 81°; O1-C2-C16-C17 16°; hydrogen bond N15-H···O1 2.30 Å	0.106
3	O1-C2-O3-C4 -6°; C2-O3-C4-C5 82°; O1-C2-C16-C17 -8°; hydrogen bond N15-H···O1 2.28 Å	0.142
4	O1-C2-O3-C4 0°; C2-O3-C4-C5 79°; O1-C2-C16-C17 42°; hydrogen bond N15-H···O1 2.27 Å	0.173
5	O1-C2-O3-C4 0°; C2-O3-C4-C5 79°; O1-C2-C16-C17 -54°; hydrogen bond N15-H···O1 2.27 Å	0.179

**O=C(O[C@@]12CCC[C@H]1[C@@H]1COCN[C@H]1N2)[C@@H]1Cc2cnccc2O1**

conformer	shape	relative energy (eV)
1	O1-C2-O3-C4 -9°; C2-O3-C4-C5 78°; O1-C2-C16-C17 97°; C8 on C9 equatorial; N15 on C14 equatorial	0.000
2	O1-C2-O3-C4 -1°; C2-O3-C4-C5 79°; O1-C2-C16-C17 97°; C8 on C9 equatorial; N15 on C14 equatorial	0.005
3	O1-C2-O3-C4 3°; C2-O3-C4-C5 77°; O1-C2-C16-C17 -15°; C8 on C9 equatorial; N15 on C14 equatorial	0.030
4	O1-C2-O3-C4 -10°; C2-O3-C4-C5 85°; O1-C2-C16-C17 94°; C8 on C9 equatorial; N15 on C14 equatorial; hydrogen bond N15-H···O1 2.22 Å	0.100
5	O1-C2-O3-C4 2°; C2-O3-C4-C5 80°; O1-C2-C16-C17 29°; C8 on C9 equatorial; N15 on C14 equatorial; hydrogen bond N15-H···O1 2.21 Å	0.182

**CO[C@@]12CCCO[C@@H]1CC[C@@H]2/C=C/C1CC1**

conformer	shape	relative energy (eV)
1	C1-O2-C3-C4 -75°; C10-C11-C12-C13 129°; C12-C13-C14-C15 19°; O2 on C3 equatorial; C11 on C3 axial; C9 on C8 equatorial	0.000
2	C1-O2-C3-C4 -159°; C10-C11-C12-C13 10°; C12-C13-C14-C15 93°; O2 on C3 axial; C11 on C3 equatorial; C9 on C8 axial	0.008
3	C1-O2-C3-C4 -161°; C10-C11-C12-C13 131°; C12-C13-C14-C15 97°; O2 on C3 axial; C11 on C3 equatorial; C9 on C8 axial	0.012
4	C1-O2-C3-C4 -160°; C10-C11-C12-C13 11°; C12-C13-C14-C15 -20°; O2 on C3 axial; C11 on C3 equatorial; C9 on C8 axial	0.014
5	C1-O2-C3-C4 70°; C10-C11-C12-C13 3°; C12-C13-C14-C15 -20°	0.020

**CO[C@@]12CCCO[C@@H]1CC[C@@H]2/C=C\C1CC1**

conformer	shape	relative energy (eV)
1	C1-O2-C3-C4 63°; C10-C11-C12-C13 120°; C12-C13-C14-C15 -150°	0.000
2	C1-O2-C3-C4 63°; C10-C11-C12-C13 123°; C12-C13-C14-C15 -151°	0.003
3	C1-O2-C3-C4 69°; C10-C11-C12-C13 115°; C12-C13-C14-C15 -53°	0.078
4	C1-O2-C3-C4 51°; C10-C11-C12-C13 120°; C12-C13-C14-C15 -139°; O2 on C3 axial; C11 on C3 equatorial; C9 on C8 axial	0.120
5	C1-O2-C3-C4 76°; C10-C11-C12-C13 121°; C12-C13-C14-C15 64°	0.121